Calculated electron affinities of radicals (gas phase, 298.15 K, ±0.5 kcal/mol):

| radical | anion | electron affinity (kcal/mol) |
| --- | --- | --- |
| COC(C)=NC[CH]C(C)=O | COC(C)=NC[CH-]C(C)=O | 46.4 |
| [CH2]C(=O)CCN=C(C)OC | [CH2-]C(=O)CCN=C(C)OC | 47.0 |